**Computed enthalpies of homolysis (gas phase, 298.15 K, some bonds left out, from a machine-learned potential, ±0.02 eV)**

**OC(c1cc[nH]c1)c1nnco1**

bond: radicals formed, enthalpy of homolysis (eV)
C-O: [OH] (hydroxyl radical) + [CH](c1cc[nH]c1)c1nnco1, 3.117
C-C: O[CH]c1nnco1 + [c]1cc[nH]c1, 4.024
C-C: O[CH]c1cc[nH]c1 + [c]1nnco1, 4.366
O-H: [O]C(c1cc[nH]c1)c1nnco1 + [H] (hydrogen atom), 4.669
C-H: O[C](c1cc[nH]c1)c1nnco1 + [H] (hydrogen atom), 3.159
C-H: OC(c1[c]c[nH]c1)c1nnco1 + [H] (hydrogen atom), 5.205
C-H: OC(c1c[c][nH]c1)c1nnco1 + [H] (hydrogen atom), 5.201
N-H: OC(C1=C[N]C=C1)c1nnco1 + [H] (hydrogen atom), 4.175
C-H: OC(c1[c][nH]cc1)c1nnco1 + [H] (hydrogen atom), 5.220
C-H: OC(c1cc[nH]c1)c1nn[c]o1 + [H] (hydrogen atom), 5.241

**CP(C)NCC1(P(C)C)CCCCC1N**

C-P: [CH3] (methyl radical) + C[P]NCC1(P(C)C)CCCCC1N, 3.010
N-P: C[P]C + CP(C)C1(C[NH])CCCCC1N, 3.342
C-N: CP(C)[NH] + [CH2]C1(P(C)C)CCCCC1N, 2.991
C-C: [CH2]NP(C)C + CP(C)[C]1CCCCC1N, 3.158
C-P: CP(C)NC[C]1CCCCC1N + C[P]C, 2.840
C-P: C[P]C1(CNP(C)C)CCCCC1N + [CH3] (methyl radical), 3.155
C-N: CP(C)NCC1(P(C)C)[CH]CCCC1 + [NH2] (amino radical), 3.655
C-H: [CH2]P(C)NCC1(P(C)C)CCCCC1N + [H] (hydrogen atom), 4.187
N-H: CP(C)[N]CC1(P(C)C)CCCCC1N + [H] (hydrogen atom), 3.834
C-H: CP(C)N[CH]C1(P(C)C)CCCCC1N + [H] (hydrogen atom), 3.678
C-H: [CH2]P(C)C1(CNP(C)C)CCCCC1N + [H] (hydrogen atom), 4.075
C-H: CP(C)NCC1(P(C)C)[CH]CCCC1N + [H] (hydrogen atom), 4.158
C-H: CP(C)NCC1(P(C)C)C[CH]CCC1N + [H] (hydrogen atom), 4.258
C-H: CP(C)NCC1(P(C)C)CC[CH]CC1N + [H] (hydrogen atom), 4.272
C-H: CP(C)NCC1(P(C)C)CCC[CH]C1N + [H] (hydrogen atom), 4.242
N-H: CP(C)NCC1(P(C)C)CCCCC1[NH] + [H] (hydrogen atom), 4.312

**CC(C)(C)CSCC(=O)O**

C-C: [CH3] (methyl radical) + C[C](C)CSCC(=O)O, 3.699
C-C: C[C](C)C (tert-butyl radical) + [CH2]SCC(=O)O, 3.493
C-S: [CH2]C(C)(C)C + O=C(O)C[S], 3.296
C-S: CC(C)(C)C[S] + [CH2]C(=O)O, 2.938
C-C: [CH2]SCC(C)(C)C + O=[C]O, 3.639
C-O: CC(C)(C)CSC[C]=O + [OH] (hydroxyl radical), 4.715
C-H: [CH2]C(C)(C)CSCC(=O)O + [H] (hydrogen atom), 4.431
C-H: CC(C)(C)[CH]SCC(=O)O + [H] (hydrogen atom), 4.122
C-H: CC(C)(C)CS[CH]C(=O)O + [H] (hydrogen atom), 3.694
O-H: CC(C)(C)CSCC([O])=O + [H] (hydrogen atom), 4.568

**CC#CN1CC1**

C-C: [CH3] (methyl radical) + [C]#CN1CC1, 5.017
C-N: [C]#CC + C1C[N]1, 4.727
C-H: [CH2]C#CN1CC1 + [H] (hydrogen atom), 3.887
C-H: CC#CN1[CH]C1 + [H] (hydrogen atom), 4.577

**CP(C)C(Cl)CO**

C-P: [CH3] (methyl radical) + C[P]C(Cl)CO, 3.264
C-P: C[P]C + OC[CH]Cl, 3.128
C-Cl: CP(C)[CH]CO + [Cl] (chlorine atom), 3.542
C-C: CP(C)[CH]Cl + [CH2]O, 3.591
C-O: [CH2]C(Cl)P(C)C + [OH] (hydroxyl radical), 4.120
C-H: [CH2]P(C)C(Cl)CO + [H] (hydrogen atom), 4.277
C-H: CP(C)[C](Cl)CO + [H] (hydrogen atom), 4.120
C-H: CP(C)C(Cl)[CH]O + [H] (hydrogen atom), 4.031
O-H: CP(C)C(Cl)C[O] + [H] (hydrogen atom), 4.663

**NCOC(=O)C(O)C(N)=O**

C-N: [NH2] (amino radical) + [CH2]OC(=O)C(O)C(N)=O, 4.014
C-O: [CH2]N + NC(=O)C(O)C([O])=O, 3.895
C-O: NC[O] + NC(=O)C(O)[C]=O, 4.350
C-C: NCO[C]=O + NC(=O)[CH]O, 3.352
C-O: NCOC(=O)[CH]C(N)=O + [OH] (hydroxyl radical), 3.812
C-C: NCOC(=O)[CH]O + N[C]=O, 3.167
C-N: NCOC(=O)C(O)[C]=O + [NH2] (amino radical), 4.454
N-H: [NH]COC(=O)C(O)C(N)=O + [H] (hydrogen atom), 4.504
C-H: N[CH]OC(=O)C(O)C(N)=O + [H] (hydrogen atom), 4.218
C-H: NCOC(=O)[C](O)C(N)=O + [H] (hydrogen atom), 3.378
O-H: NCOC(=O)C([O])C(N)=O + [H] (hydrogen atom), 4.781
N-H: [NH]C(=O)C(O)C(=O)OCN + [H] (hydrogen atom), 5.008